# Electron affinities of radicals (computed, isolated molecules, 298.15 K, machine-learned potential, ±0.4 kcal/mol)

| radical | anion | electron affinity (kcal/mol) |
| --- | --- | --- |
| CP(C)[CH]C(N)=O | CP(C)[CH-]C(N)=O | 45.3 |
| CP(C)[CH]C=O | CP(C)[CH-]C=O | 48.9 |
| CP(C)CC([NH])=O | CP(C)CC([NH-])=O | 69.4 |